**Geometry, calculated (isolated molecules, Å, at the energy minimum)**

26
C10H11NO3S
N -0.632 -1.973 -0.909
C 2.235 0.805 3.268
H -3.640 -0.876 -2.043
O 0.589 -0.597 -2.565
C 0.296 2.407 0.517
C 0.242 1.381 -0.421
C -1.942 -1.310 -0.846
H -2.583 -1.992 -0.289
H -1.165 -0.074 -3.086
H 3.311 0.500 5.242
S 0.746 -1.172 -1.265
H -0.169 3.358 0.298
H 0.992 3.017 2.455
C -2.577 -1.053 -2.204
C 1.505 -0.041 1.088
H -0.256 1.518 -1.369
H -0.453 -2.621 -0.156
H -1.890 -0.371 -0.287
C 0.946 2.219 1.728
C 0.850 0.165 -0.120
O 1.801 -2.088 -0.986
C 2.806 0.643 4.319
O -2.087 0.095 -2.857
H 1.987 -0.987 1.290
H -2.469 -1.947 -2.824
C 1.557 0.994 2.023
SMILES: C#Cc1cccc(S(=O)(=O)NCCO)c1